# Tautomeric equilibria (calculated, isolated molecules, 298.15 K, machine-learned potential, ±3 kJ/mol)

| tautomer A | tautomer B | ΔH (A to B) (kJ/mol) | ΔG (A to B) (kJ/mol) | B at equilibrium (%) |
| --- | --- | --- | --- | --- |
| NC1CC(Cc2ccccc2)CCC1=O | NC1CC(Cc2ccccc2)CC=C1O | 35.6 | 38.5 | <1 |
| NC1CC(Cc2ccccc2)CCC1=O | NC1=C(O)CCC(Cc2ccccc2)C1 | 23.3 | 25.0 | <1 |
| NC1CC(Cc2ccccc2)CCC1=O | N=C1CC(Cc2ccccc2)CCC1O | 14.4 | 18.2 | <1 |
| NC1CC(Cc2ccccc2)CCC1=O | NC1=CC(Cc2ccccc2)CCC1O | 39.0 | 40.6 | <1 |